Calculated positions (pm), a molecule relaxed and distorted. Atoms in the order of the SMILES, hydrogens last

## C#C[C@@H]1CC[C@@H]([S@](C)=O)C1

Relaxed:
atom x y z
C1 -214.9 -148.9 239.3
C2 -152.2 -151.7 136.4
C3 -74.0 -151.5 12.7
C4 75.3 -173.7 40.5
C5 120.8 -39.1 96.7
C6 36.2 65.9 21.0
S7 144.8 155.5 -93.6
C8 20.5 264.7 -163.7
O9 181.8 59.8 -200.9
C10 -73.6 -12.3 -53.0
H11 -271.0 -147.9 329.5
H12 -114.4 -226.9 -54.9
H13 125.6 -193.1 -54.2
H14 93.8 -256.6 108.4
H15 227.8 -23.0 84.3
H16 98.2 -33.2 203.1
H17 -3.7 141.4 88.7
H18 -21.6 327.2 -85.1
H19 71.4 326.4 -237.3
H20 -56.4 204.8 -212.1
H21 -44.0 -24.5 -157.5
H22 -170.6 36.6 -48.6

1486 zJ higher:
atom x y z
C1 -213.5 -146.8 248.1
C2 -139.2 -152.4 151.9
C3 -86.1 -150.0 15.4
C4 65.8 -190.3 38.5
C5 115.7 -26.1 91.1
C6 28.0 69.5 30.2
S7 144.8 154.7 -104.5
C8 3.4 256.6 -169.1
O9 179.3 60.0 -196.9
C10 -92.3 -6.3 -55.8
H11 -256.3 -143.4 325.9
H12 -109.6 -207.9 -41.3
H13 129.3 -193.2 -54.2
H14 91.5 -244.7 103.7
H15 218.8 -28.7 91.3
H16 123.7 -47.4 206.7
H17 5.9 134.8 92.1
H18 -15.9 336.4 -87.9
H19 65.8 309.0 -250.6
H20 -69.9 221.2 -204.5
H21 -35.7 -41.8 -135.6
H22 -180.1 29.3 -49.3